A relaxed molecule, calculated positions (Å). Atoms in the order of the SMILES, hydrogens last

| atom | x (Å) | y (Å) | z (Å) |
| --- | --- | --- | --- |
| C1 | -2.781 | 1.642 | 1.344 |
| C2 | -2.307 | 0.219 | 1.200 |
| O3 | -3.072 | -0.711 | 1.054 |
| N4 | -0.947 | 0.045 | 1.265 |
| C5 | -0.353 | -1.224 | 1.047 |
| O6 | 0.035 | -1.432 | -0.329 |
| C7 | 1.041 | -0.658 | -0.716 |
| O8 | 1.599 | 0.169 | -0.034 |
| O9 | 1.328 | -0.937 | -1.985 |
| C10 | 2.421 | -0.184 | -2.520 |
| S11 | 4.037 | -0.762 | -1.995 |
| H12 | -3.464 | 1.694 | 2.188 |
| H13 | -3.336 | 1.910 | 0.448 |
| H14 | -1.969 | 2.350 | 1.492 |
| H15 | -0.341 | 0.844 | 1.298 |
| H16 | -1.090 | -1.993 | 1.238 |
| H17 | 0.531 | -1.338 | 1.667 |
| H18 | 2.298 | 0.864 | -2.268 |
| H19 | 2.363 | -0.333 | -3.591 |
| H20 | 4.007 | -0.166 | -0.799 |

Bonds of each atom but hydrogen, with their lengths:
C1: C2 1.507, H12 1.087, H13 1.088, H14 1.087
C2: C1 1.507, O3 1.213, N4 1.373
O3: C2 1.213
N4: C2 1.373, C5 1.418, H15 1.003
C5: N4 1.418, O6 1.445, H16 1.082, H17 1.086
O6: C5 1.445, C7 1.327
C7: O6 1.327, O8 1.208, O9 1.331
O8: C7 1.208
O9: C7 1.331, C10 1.431
C10: O9 1.431, S11 1.795, H18 1.085, H19 1.083
S11: C10 1.795, H20 1.337

Double bonds: C2=O3, C7=O8

SMILES: CC(=O)NCOC(=O)OCS